Electron affinities of radicals (calculated, isolated molecules, 298.15 K, machine-learned potential, ±0.4 kcal/mol)

radical: anion | electron affinity (kcal/mol)
[O]C(=O)C1=CC1: O=C([O-])C1=CC1 | 83.9
[O]C(=O)CC1=CC1: O=C([O-])CC1=CC1 | 82.4
O=C(O)[CH]C1=CC1: O=C(O)[CH-]C1=CC1 | 45.7